Computed bond strengths (gas phase, 298.15 K, some bonds left out, machine-learned potential, ±0.019 eV)

CCOCC(=O)O:

| bond | radicals formed | bond dissociation enthalpy (eV) |
| --- | --- | --- |
| C-O | CCOC[C]=O + hydroxyl radical, [OH] | 4.696 |
| C-H | [CH2]COCC(=O)O + hydrogen atom, [H] | 4.468 |
| C-H | C[CH]OCC(=O)O + hydrogen atom, [H] | 4.180 |
| C-C | methyl radical, [CH3] + [CH2]OCC(=O)O | 3.846 |
| C-H | CCO[CH]C(=O)O + hydrogen atom, [H] | 3.784 |
| C-O | ethyl radical, [CH2]C + [O]CC(=O)O | 3.776 |
| C-C | [CH2]OCC + O=[C]O | 3.773 |
| C-O | CC[O] + [CH2]C(=O)O | 3.449 |

COC(=O)CC1CO1:

| bond | radicals formed | bond dissociation enthalpy (eV) |
| --- | --- | --- |
| C-H | COC(=O)CC1[CH]O1 + hydrogen atom, [H] | 4.497 |
| C-H | COC(=O)C[C]1CO1 + hydrogen atom, [H] | 4.489 |
| C-O | methoxy radical, C[O] + O=[C]CC1CO1 | 4.363 |
| C-H | [CH2]OC(=O)CC1CO1 + hydrogen atom, [H] | 4.317 |
| C-H | COC(=O)[CH]C1CO1 + hydrogen atom, [H] | 4.018 |
| C-C | [CH2]C(=O)OC + [CH]1CO1 | 3.978 |
| C-C | CO[C]=O + [CH2]C1CO1 | 3.932 |
| C-O | methyl radical, [CH3] + [O]C(=O)CC1CO1 | 3.837 |

COCSCO:

| bond | radicals formed | bond dissociation enthalpy (eV) |
| --- | --- | --- |
| O-H | COCSC[O] + hydrogen atom, [H] | 4.579 |
| C-H | [CH2]OCSCO + hydrogen atom, [H] | 4.245 |
| C-H | CO[CH]SCO + hydrogen atom, [H] | 4.056 |
| C-H | COCS[CH]O + hydrogen atom, [H] | 3.957 |
| C-O | [CH2]SCOC + hydroxyl radical, [OH] | 3.889 |
| C-O | methyl radical, [CH3] + [O]CSCO | 3.578 |
| C-O | methoxy radical, C[O] + [CH2]SCO | 3.518 |
| C-S | COC[S] + [CH2]O | 3.184 |
| C-S | [CH2]OC + OC[S] | 3.173 |

Oc1nn[nH]n1:

| bond | radicals formed | bond dissociation enthalpy (eV) |
| --- | --- | --- |
| C-O | hydroxyl radical, [OH] + [c]1nn[nH]n1 | 5.286 |
| N-H | OC1=N[N]N=N1 + hydrogen atom, [H] | 4.501 |
| O-H | [O]c1nn[nH]n1 + hydrogen atom, [H] | 4.059 |